Heats of reaction (computed, isolated molecules, 298.15 K, ±0.5 kcal/mol)

reaction: type; heat of reaction (kcal/mol); ΔG (kcal/mol)
- C=CC(Cl)OCO + Cl -> C=CCOCO + ClCl: reverse of the chlorination of a saturated carbon; 33.1; 32.4
- CC(C)C=O + NC=O -> CC(C=O)C(N)=O + C: reverse of the exchange of groups with methane; -8.1; -5.7
- ClC(Cl)BBr + Cl -> ClCBBr + ClCl: reverse of the chlorination of a saturated carbon; 25.3; 24.6